Reaction thermochemistry, computed (gas phase, 298.15 K, machine-learned potential, ±3 kJ/mol):

reaction: heat of reaction (kJ/mol), Gibbs energy of reaction (kJ/mol)
- CCCCC(C)O[N+](=O)[O-] + chlorine (ClCl) = CC(CCCCCl)O[N+](=O)[O-] + hydrogen chloride (Cl): -119.4, -113.8
- CCCCC(C)O[N+](=O)[O-] + water (O) = CCCCC(C)O + nitric acid (O[N+](=O)[O-]): 27.2, 21.3
- CCCCC(C)O[N+](=O)[O-] + methane (C) = ethane (CC) + CCCC(C)O[N+](=O)[O-]: 11.4, 8.4
- CCCCC(C)O[N+](=O)[O-] + methane (C) = CC(C)O[N+](=O)[O-] + butane (CCCC): 11.6, 5.7
- CNC#Cc1c(C=O)cccc1NC + chlorine (ClCl) = CNC#Cc1c(C=O)cc(Cl)cc1NC + hydrogen chloride (Cl): -123.7, -121.0
- CNC#Cc1c(C=O)cccc1NC + hydrogen ([H][H]) = CNC=Cc1c(C=O)cccc1NC: -181.0, -138.8
- CNC#Cc1c(C=O)cccc1NC + methylamine (CN) = CN=Cc1cccc(NC)c1C#CNC + water (O): -20.1, -14.1
- CNC#Cc1c(C=O)cccc1NC + nitric acid (O[N+](=O)[O-]) = CNC#Cc1c(C=O)cc([N+](=O)[O-])cc1NC + water (O): -128.5, -122.0
- O=[N+]([O-])COC(F)(F)F + chlorine (ClCl) = O=[N+]([O-])C(Cl)OC(F)(F)F + hydrogen chloride (Cl): -92.7, -90.4
- O=[N+]([O-])COC(F)(F)F + 3 hydrogen ([H][H]) = NCOC(F)(F)F + 2 water (O): -480.7, -467.9
- CC(C)(C)c1cnccc1Br + nitric acid (O[N+](=O)[O-]) = CC(C)(C)c1cnc([N+](=O)[O-])cc1Br + water (O): -117.2, -111.6
- CC(C)(C)c1cnccc1Br + nitric acid (O[N+](=O)[O-]) = CC(C)(C)c1cncc([N+](=O)[O-])c1Br + water (O): -89.4, -84.5
- CC(C)(C)c1cnccc1Br + chlorine (ClCl) = CC(C)(C)c1c(Br)ccnc1Cl + hydrogen chloride (Cl): -80.9, -77.7
- CC(C)(C)c1cnccc1Br + hydrogen chloride (Cl) = CC(C)(C)c1cnccc1Cl + hydrogen bromide (Br): 1.2, 1.1
- CCOC1SCCS1 + methane (C) = ethane (CC) + COC1SCCS1: 24.0, 21.1
- CCOC1SCCS1 + chlorine (ClCl) = CC(Cl)OC1SCCS1 + hydrogen chloride (Cl): -141.7, -139.2
- CCOC1SCCS1 + hydrogen peroxide (OO) = CCOC1SCCS1=O + water (O): -209.1, -205.7
- CCOC1SCCS1 + chlorine (ClCl) = CCOC1(Cl)SCCS1 + hydrogen chloride (Cl): -112.2, -110.7
- CC(=O)Oc1nc2ccc(C(N)=O)cc2[nH]1 + chlorine (ClCl) = CC(=O)Oc1nc2c(Cl)cc(C(N)=O)cc2[nH]1 + hydrogen chloride (Cl): -116.8, -114.5
- CC(=O)Oc1nc2ccc(C(N)=O)cc2[nH]1 + nitric acid (O[N+](=O)[O-]) = CC(=O)Oc1nc2ccc(C(N)=O)c([N+](=O)[O-])c2[nH]1 + water (O): -105.2, -98.0
- CC(=O)Oc1nc2ccc(C(N)=O)cc2[nH]1 + chlorine (ClCl) = NC(=O)c1ccc2nc(OC(=O)CCl)[nH]c2c1 + hydrogen chloride (Cl): -91.0, -87.4
- CC(=O)Oc1nc2ccc(C(N)=O)cc2[nH]1 + nitric acid (O[N+](=O)[O-]) = CC(=O)Oc1nc2cc([N+](=O)[O-])c(C(N)=O)cc2[nH]1 + water (O): -101.6, -94.7